## Computed conformers (isolated molecules, atoms numbered as in the SMILES, hydrogens last, from a machine-learned potential, ±0.4 kJ/mol)

### C=CCC(=O)CS

{"conformer": "1", "shape": "C1-C2-C3-C4 -114°; C2-C3-C4-O5 -96°; C3-C4-C6-S7 79°; C4-C6-S7-H15 62°", "delta_e_kj_per_mol": 0.00}
{"conformer": "2", "shape": "C1-C2-C3-C4 -114°; C2-C3-C4-O5 -94°; C3-C4-C6-S7 -166°; C4-C6-S7-H15 -20°", "delta_e_kj_per_mol": 2.28}
{"conformer": "3", "shape": "C1-C2-C3-C4 -129°; C2-C3-C4-O5 -16°; C3-C4-C6-S7 166°; C4-C6-S7-H15 19°", "delta_e_kj_per_mol": 3.10}
{"conformer": "4", "shape": "C1-C2-C3-C4 16°; C2-C3-C4-O5 -101°; C3-C4-C6-S7 82°; C4-C6-S7-H15 62°", "delta_e_kj_per_mol": 3.50}
{"conformer": "5", "shape": "C1-C2-C3-C4 11°; C2-C3-C4-O5 -103°; C3-C4-C6-S7 -154°; C4-C6-S7-H15 -32°", "delta_e_kj_per_mol": 4.65}

15
C=CCC(=O)CS conformer 1, 0.00 kJ/mol
C 0.772 0.254 2.283
C -0.364 0.028 1.626
C -0.474 -0.852 0.414
C -0.846 0.003 -0.781
O -1.991 0.131 -1.154
C 0.284 0.718 -1.485
S 1.154 -0.444 -2.574
H 1.699 -0.218 1.982
H 0.802 0.906 3.144
H -1.279 0.511 1.950
H -1.261 -1.593 0.547
H 0.474 -1.356 0.228
H 1.031 1.061 -0.769
H -0.102 1.559 -2.053
H 0.101 -0.708 -3.358

15
C=CCC(=O)CS conformer 2, 2.28 kJ/mol
C -1.318 1.243 -1.595
C -0.097 1.212 -1.063
C 0.720 -0.039 -0.912
C 0.901 -0.345 0.563
O 1.875 0.021 1.176
C -0.232 -1.130 1.194
S -0.208 -1.155 2.996
H -1.787 0.344 -1.974
H -1.872 2.166 -1.674
H 0.355 2.124 -0.690
H 1.711 0.096 -1.343
H 0.216 -0.869 -1.408
H -0.174 -2.144 0.791
H -1.177 -0.703 0.857
H 1.086 -0.821 3.082

15
C=CCC(=O)CS conformer 3, 3.10 kJ/mol
C 1.056 2.544 0.569
C 1.196 1.221 0.542
C 0.519 0.339 -0.456
C -0.235 -0.815 0.175
O -0.055 -1.162 1.317
C -1.236 -1.491 -0.744
S -1.838 -3.082 -0.145
H 0.426 3.060 -0.144
H 1.566 3.145 1.307
H 1.820 0.726 1.275
H 1.255 -0.121 -1.126
H -0.158 0.909 -1.094
H -0.778 -1.632 -1.723
H -2.064 -0.791 -0.877
H -1.473 -2.850 1.123

15
C=CCC(=O)CS conformer 4, 3.50 kJ/mol
C -1.381 -1.471 0.890
C -1.273 -1.138 -0.395
C -0.713 0.161 -0.913
C 0.064 0.898 0.152
O -0.399 1.829 0.772
C 1.475 0.421 0.416
S 2.588 1.132 -0.829
H -1.805 -2.421 1.181
H -1.069 -0.805 1.684
H -1.618 -1.832 -1.151
H -0.052 -0.040 -1.758
H -1.519 0.805 -1.264
H 1.553 -0.658 0.296
H 1.786 0.711 1.415
H 2.365 2.408 -0.495

### C=CCC(=O)C[SiH3]

{"conformer": "1", "shape": "C1-C2-C3-C4 115°; C2-C3-C4-O5 100°; C3-C4-C6-Si7 -92°", "delta_e_kj_per_mol": 0.00}
{"conformer": "2", "shape": "C1-C2-C3-C4 128°; C2-C3-C4-O5 0°; C3-C4-C6-Si7 -93°", "delta_e_kj_per_mol": 1.18}
{"conformer": "3", "shape": "C1-C2-C3-C4 -125°; C2-C3-C4-O5 -57°; C3-C4-C6-Si7 -78°", "delta_e_kj_per_mol": 1.64}
{"conformer": "4", "shape": "C1-C2-C3-C4 -14°; C2-C3-C4-O5 102°; C3-C4-C6-Si7 -92°", "delta_e_kj_per_mol": 3.70}

17
C=CCC(=O)C[SiH3] conformer 1, 0.00 kJ/mol
C 1.080 2.443 0.600
C 1.205 1.237 1.152
C 0.082 0.251 1.289
C 0.377 -0.978 0.443
O 0.822 -1.991 0.937
C 0.091 -0.864 -1.027
Si -1.654 -1.447 -1.423
H 1.924 3.111 0.514
H 0.126 2.794 0.230
H 2.172 0.910 1.518
H -0.852 0.711 0.962
H -0.017 -0.079 2.322
H 0.790 -1.494 -1.577
H 0.197 0.170 -1.359
H -1.922 -1.240 -2.858
H -1.796 -2.873 -1.087
H -2.626 -0.661 -0.635

17
C=CCC(=O)C[SiH3] conformer 2, 1.18 kJ/mol
C 0.218 2.143 -2.500
C 0.649 1.186 -1.682
C -0.026 0.827 -0.400
C -0.319 -0.657 -0.265
O -0.021 -1.453 -1.128
C -0.958 -1.094 1.025
Si 0.341 -1.625 2.280
H 0.741 2.376 -3.416
H -0.673 2.717 -2.276
H 1.531 0.614 -1.937
H -0.964 1.375 -0.284
H 0.593 1.106 0.461
H -1.555 -0.293 1.463
H -1.598 -1.953 0.824
H -0.328 -2.046 3.524
H 1.138 -2.737 1.736
H 1.232 -0.485 2.575

17
C=CCC(=O)C[SiH3] conformer 3, 1.64 kJ/mol
C 1.651 -1.092 -1.661
C 0.957 -1.528 -0.612
C -0.492 -1.218 -0.383
C -0.689 -0.577 0.985
O -0.314 -1.145 1.987
C -1.312 0.786 1.027
Si -0.076 2.136 0.568
H 2.697 -1.336 -1.778
H 1.190 -0.486 -2.430
H 1.437 -2.124 0.154
H -1.072 -2.144 -0.373
H -0.875 -0.579 -1.178
H -1.675 0.980 2.036
H -2.141 0.851 0.320
H 1.083 2.084 1.475
H 0.379 1.949 -0.823
H -0.747 3.443 0.686

17
C=CCC(=O)C[SiH3] conformer 4, 3.70 kJ/mol
C -1.674 -0.205 1.995
C -1.015 -1.214 1.431
C 0.312 -1.103 0.728
C 0.687 0.332 0.426
O 1.488 0.934 1.107
C 0.032 0.963 -0.771
Si 1.088 0.729 -2.313
H -2.617 -0.372 2.495
H -1.290 0.807 1.988
H -1.436 -2.211 1.480
H 0.269 -1.669 -0.206
H 1.098 -1.538 1.346
H -0.951 0.526 -0.952
H -0.072 2.034 -0.599
H 0.387 1.307 -3.474
H 1.304 -0.713 -2.549
H 2.390 1.393 -2.132

### C=CCC(=O)Cc1ccc(C#N)cc1

{"conformer": "1", "shape": "C1-C2-C3-C4 115°; C2-C3-C4-O5 103°; C3-C4-C6-C7 -73°; C4-C6-C7-C8 115°", "delta_e_kj_per_mol": 0.00}
{"conformer": "2", "shape": "C1-C2-C3-C4 113°; C2-C3-C4-O5 100°; C3-C4-C6-C7 -78°; C4-C6-C7-C8 -64°", "delta_e_kj_per_mol": 0.01}
{"conformer": "3", "shape": "C1-C2-C3-C4 -120°; C2-C3-C4-O5 -69°; C3-C4-C6-C7 -59°; C4-C6-C7-C8 107°", "delta_e_kj_per_mol": 0.84}
{"conformer": "4", "shape": "C1-C2-C3-C4 -127°; C2-C3-C4-O5 -14°; C3-C4-C6-C7 -79°; C4-C6-C7-C8 116°", "delta_e_kj_per_mol": 0.87}
{"conformer": "5", "shape": "C1-C2-C3-C4 127°; C2-C3-C4-O5 13°; C3-C4-C6-C7 81°; C4-C6-C7-C8 -118°", "delta_e_kj_per_mol": 0.87}

### C=CCC(=O)Cc1ccc(C)cc1

{"conformer": "1", "shape": "C1-C2-C3-C4 116°; C2-C3-C4-O5 106°; C3-C4-C6-C7 -65°; C4-C6-C7-C8 -65°", "delta_e_kj_per_mol": 0.00}
{"conformer": "2", "shape": "C1-C2-C3-C4 -113°; C2-C3-C4-O5 -96°; C3-C4-C6-C7 76°; C4-C6-C7-C8 -116°", "delta_e_kj_per_mol": 0.15}
{"conformer": "3", "shape": "C1-C2-C3-C4 -127°; C2-C3-C4-O5 -17°; C3-C4-C6-C7 -76°; C4-C6-C7-C8 -66°", "delta_e_kj_per_mol": 0.79}
{"conformer": "4", "shape": "C1-C2-C3-C4 -130°; C2-C3-C4-O5 -15°; C3-C4-C6-C7 -76°; C4-C6-C7-C8 117°", "delta_e_kj_per_mol": 0.81}
{"conformer": "5", "shape": "C1-C2-C3-C4 -117°; C2-C3-C4-O5 -67°; C3-C4-C6-C7 -56°; C4-C6-C7-C8 -72°", "delta_e_kj_per_mol": 0.95}

### C=CCC(=O)Cc1ccc(Cl)cc1

{"conformer": "1", "shape": "C1-C2-C3-C4 -118°; C2-C3-C4-O5 -118°; C3-C4-C6-C7 61°; C4-C6-C7-C8 64°", "delta_e_kj_per_mol": 0.00}
{"conformer": "2", "shape": "C1-C2-C3-C4 -116°; C2-C3-C4-O5 -104°; C3-C4-C6-C7 70°; C4-C6-C7-C8 64°", "delta_e_kj_per_mol": 0.03}
{"conformer": "3", "shape": "C1-C2-C3-C4 -115°; C2-C3-C4-O5 -97°; C3-C4-C6-C7 74°; C4-C6-C7-C8 -115°", "delta_e_kj_per_mol": 0.09}
{"conformer": "4", "shape": "C1-C2-C3-C4 -130°; C2-C3-C4-O5 -17°; C3-C4-C6-C7 -79°; C4-C6-C7-C8 117°", "delta_e_kj_per_mol": 0.92}
{"conformer": "5", "shape": "C1-C2-C3-C4 -128°; C2-C3-C4-O5 -13°; C3-C4-C6-C7 -78°; C4-C6-C7-C8 -61°", "delta_e_kj_per_mol": 0.92}

### C=CCC(=O)c1ccc(C(F)(F)F)cc1

{"conformer": "1", "shape": "C1-C2-C3-C4 -128°; C2-C3-C4-O5 -3°; C3-C4-C6-C7 -178°; C8-C9-C10-F11 -86°", "delta_e_kj_per_mol": 0.00}
{"conformer": "2", "shape": "C1-C2-C3-C4 -126°; C2-C3-C4-O5 -95°; C3-C4-C6-C7 174°; C8-C9-C10-F11 28°", "delta_e_kj_per_mol": 0.65}
{"conformer": "3", "shape": "C1-C2-C3-C4 -126°; C2-C3-C4-O5 -95°; C3-C4-C6-C7 175°; C8-C9-C10-F11 -117°", "delta_e_kj_per_mol": 0.78}
{"conformer": "4", "shape": "C1-C2-C3-C4 11°; C2-C3-C4-O5 -101°; C3-C4-C6-C7 -6°; C8-C9-C10-F11 148°", "delta_e_kj_per_mol": 2.33}